Calculated conformers (isolated molecules, atoms numbered as in the SMILES, hydrogens last, ±0.4 kJ/mol):

**N#CCCC(=O)CCC#N**

| conformer | shape | ΔE (kJ/mol) |
| --- | --- | --- |
| 1 | C2-C3-C4-C5 180°; C3-C4-C5-O6 -1°; C4-C5-C7-C8 -179°; C5-C7-C8-C9 -180° | 0.0 |
| 2 | C2-C3-C4-C5 180°; C3-C4-C5-O6 4°; C4-C5-C7-C8 -162°; C5-C7-C8-C9 69° | 1.6 |
| 3 | C2-C3-C4-C5 70°; C3-C4-C5-O6 18°; C4-C5-C7-C8 -161°; C5-C7-C8-C9 71° | 2.1 |

**O=C/C=N\C(=O)CO**

| conformer | shape | ΔE (kJ/mol) |
| --- | --- | --- |
| 1 | O1-C2-C3-N4 180°; C3-N4-C5-O6 -76°; N4-C5-C7-O8 -179°; C5-C7-O8-H13 -9°; hydrogen bond O8-H···O6 2.07 Å | 0.0 |
| 2 | O1-C2-C3-N4 -13°; C3-N4-C5-O6 -88°; N4-C5-C7-O8 176°; C5-C7-O8-H13 0°; hydrogen bond O8-H···O6 2.06 Å | 3.8 |
| 3 | O1-C2-C3-N4 22°; C3-N4-C5-O6 89°; N4-C5-C7-O8 37°; C5-C7-O8-H13 65°; hydrogen bond O8-H···O1 2.20 Å | 7.6 |
| 4 | O1-C2-C3-N4 177°; C3-N4-C5-O6 -77°; N4-C5-C7-O8 -30°; C5-C7-O8-H13 70° | 8.3 |

**CCO[C@@H]1C[C@@](O)(C=O)[C@H](Oc2ncc(NC)c(C(=O)O)n2)S1**

| conformer | shape | ΔE (kJ/mol) |
| --- | --- | --- |
| 1 | C1-C2-O3-C4 169°; C2-O3-C4-C5 62°; C5-C6-O7-H32 155°; C5-C6-C8-O9 -134°; C6-C10-O11-C12 170°; hydrogen bond O7-H···O9 2.17 Å; hydrogen bond N16-H···O20 1.97 Å; hydrogen bond O21-H···N22 1.97 Å | 0.0 |
| 2 | C1-C2-O3-C4 179°; C2-O3-C4-C5 -84°; C5-C6-O7-H32 -54°; C5-C6-C8-O9 50°; C6-C10-O11-C12 72°; hydrogen bond O7-H···O3 2.11 Å; hydrogen bond N16-H···O20 1.94 Å | 0.8 |
| 3 | C1-C2-O3-C4 -177°; C2-O3-C4-C5 -77°; C5-C6-O7-H32 -144°; C5-C6-C8-O9 -4°; C6-C10-O11-C12 96°; hydrogen bond O7-H···N22 2.04 Å; hydrogen bond N16-H···O20 1.95 Å; hydrogen bond O21-H···N22 2.03 Å | 10.3 |
| 4 | C1-C2-O3-C4 -72°; C2-O3-C4-C5 -155°; C5-C6-O7-H32 141°; C5-C6-C8-O9 -131°; C6-C10-O11-C12 92°; hydrogen bond O7-H···O9 2.05 Å; hydrogen bond N16-H···O20 1.95 Å | 10.6 |
| 5 | C1-C2-O3-C4 -82°; C2-O3-C4-C5 -96°; C5-C6-O7-H32 -79°; C5-C6-C8-O9 4°; C6-C10-O11-C12 173°; hydrogen bond N16-H···O20 1.94 Å | 12.7 |